**Bonds broken and formed, calculated (isolated molecules, 298.15 K, bond dissociation enthalpies in kcal/mol, machine-learned potential, ±0.5 kcal/mol)**

SC1CC(Cl)CO1 + chlorine (ClCl) -> SC1(Cl)CC(Cl)CO1 + hydrogen chloride (Cl); broken C-H in SC1CC(Cl)CO1 92.7, Cl-Cl in chlorine (ClCl) 57.8; formed C-Cl in SC1(Cl)CC(Cl)CO1 77.0, H-Cl in hydrogen chloride (Cl) 103.0; ΔH 150.5 - 180.0 = -29.5 kcal/mol

SC1COC(Cl)C1 + chlorine (ClCl) -> SC1COC(Cl)(Cl)C1 + hydrogen chloride (Cl); broken C-H in SC1COC(Cl)C1 96.3, Cl-Cl in chlorine (ClCl) 57.8; formed C-Cl in SC1COC(Cl)(Cl)C1 78.1, H-Cl in hydrogen chloride (Cl) 103.0; ΔH 154.1 - 181.1 = -27.0 kcal/mol

C#COC(=O)CC(=O)O + hydrogen chloride (Cl) -> O=C(O)CC(=O)OCl + acetylene (C#C); broken O-C in C#COC(=O)CC(=O)O 110.5, Cl-H in hydrogen chloride (Cl) 103.0; formed O-Cl in O=C(O)CC(=O)OCl 48.0, C-H in acetylene (C#C) 133.2; ΔH 213.5 - 181.2 = 32.3 kcal/mol

CSOC(=O)CC(=O)O + hydrogen ([H][H]) -> O=C(O)CC(=O)OS + methane (C); broken S-C in CSOC(=O)CC(=O)O 73.9, H-H in hydrogen ([H][H]) 104.1; formed S-H in O=C(O)CC(=O)OS 83.0, C-H in methane (C) 104.7; ΔH 178.0 - 187.7 = -9.7 kcal/mol